# Computed conformers (isolated molecules, atoms numbered as in the SMILES, hydrogens last, ±0.004 eV)

## CC(=O)N/C=C\C1CC1

conformer,shape,relative energy (eV)
1,C1-C2-N4-C5 179°; C2-N4-C5-C6 -180°; C5-C6-C7-C8 128°,0.000
2,C1-C2-N4-C5 -2°; C2-N4-C5-C6 179°; C5-C6-C7-C8 60°,0.059
3,C1-C2-N4-C5 178°; C2-N4-C5-C6 -180°; C5-C6-C7-C8 -35°,0.134
4,C1-C2-N4-C5 0°; C2-N4-C5-C6 180°; C5-C6-C7-C8 -37°,0.186

## O=C(O)[C@@H](Br)CC1CC1

conformer,shape,relative energy (eV)
1,O1-C2-O3-H10 3°; O1-C2-C4-Br5 -97°; C2-C4-C6-C7 66°; C4-C6-C7-C8 149°,0.000
2,O1-C2-O3-H10 2°; O1-C2-C4-Br5 -86°; C2-C4-C6-C7 71°; C4-C6-C7-C8 -87°,0.005
3,O1-C2-O3-H10 3°; O1-C2-C4-Br5 -101°; C2-C4-C6-C7 175°; C4-C6-C7-C8 -80°,0.019
4,O1-C2-O3-H10 -2°; O1-C2-C4-Br5 104°; C2-C4-C6-C7 61°; C4-C6-C7-C8 151°,0.028
5,O1-C2-O3-H10 -2°; O1-C2-C4-Br5 108°; C2-C4-C6-C7 172°; C4-C6-C7-C8 -150°,0.039